## Computed bonds broken and formed (isolated molecules, 298.15 K, bond dissociation enthalpies in kJ/mol, ±1.8 kJ/mol)

OOCC(F)(F)F + [H][H] (hydrogen) → O (water) + OCC(F)(F)F
Broken: O-O in OOCC(F)(F)F 186, H-H in [H][H] (hydrogen) 435
Formed: O-H in O (water) 496, O-H in OCC(F)(F)F 450
ΔH = 621 - 946 = -325 kJ/mol